A distorted molecule: computed forces (eV/Å, ±0.009) and positions (Å); atoms in the order of the SMILES, hydrogens last

C=CO[C@@H](C=O)/C=C/CC

Energy above the relaxed shape: 8.074 eV

22
forces, positions
C 4.734 -0.837 4.956 3.090 2.039 0.991
C -3.512 -2.286 -6.712 2.259 2.236 0.050
O 1.022 -0.828 3.760 1.174 1.361 -0.457
C -2.923 7.860 -2.193 0.857 0.198 0.596
C 1.417 2.488 -15.459 0.293 1.096 1.955
O 0.443 -7.118 15.405 0.375 0.518 2.848
C -4.348 -1.235 -3.527 -0.244 -0.538 0.100
C 2.737 -2.987 9.482 -0.941 -0.285 -1.303
C -4.498 1.211 2.841 -2.003 -1.115 -1.740
C 0.478 -8.320 -5.130 -2.390 -2.078 -0.639
H -0.766 0.917 -1.866 3.090 1.357 1.921
H -1.838 -0.048 -0.118 4.127 2.513 0.958
H 0.394 0.819 1.533 2.455 2.676 -0.956
H 3.882 -2.048 1.133 1.649 -0.368 0.769
H -1.134 2.542 -0.194 -0.163 1.963 1.618
H 0.140 1.482 -2.998 -0.548 -1.292 1.018
H 2.042 3.409 -2.519 -0.540 0.428 -1.844
H -0.029 -0.770 -2.447 -1.656 -1.746 -2.479
H 2.909 -1.863 -0.394 -3.054 -0.437 -1.909
H -1.778 3.414 -0.581 -1.594 -3.087 -0.428
H 2.356 2.520 1.577 -3.325 -2.965 -1.267
H -1.725 1.680 3.452 -2.915 -1.975 0.198